Electron affinities of radicals, calculated (isolated molecules, 298.15 K, ±0.02 eV)

{"radical": "CC#CC1C=CC([N]C(C)=O)C=C1", "anion": "CC#CC1C=CC([N-]C(C)=O)C=C1", "electron_affinity_ev": 2.944}
{"radical": "[CH2]C(=O)NC1C=CC(C#CC)C=C1", "anion": "[CH2-]C(=O)NC1C=CC(C#CC)C=C1", "electron_affinity_ev": 1.716}
{"radical": "[CH2]C(=O)C1C=CC(CCO)C=C1", "anion": "[CH2-]C(=O)C1C=CC(CCO)C=C1", "electron_affinity_ev": 2.529}
{"radical": "CC(=O)[C]1C=CC(CCO)C=C1", "anion": "CC(=O)[C-]1C=CC(CCO)C=C1", "electron_affinity_ev": 1.918}
{"radical": "CC(=O)C1C=CC(CC[O])C=C1", "anion": "CC(=O)C1C=CC(CC[O-])C=C1", "electron_affinity_ev": 2.269}
{"radical": "[CH2]C(=O)C1C=CC(CO)C=C1", "anion": "[CH2-]C(=O)C1C=CC(CO)C=C1", "electron_affinity_ev": 2.205}
{"radical": "CC(=O)[C]1C=CC(CO)C=C1", "anion": "CC(=O)[C-]1C=CC(CO)C=C1", "electron_affinity_ev": 1.929}
{"radical": "CC(=O)C1C=CC(C[O])C=C1", "anion": "CC(=O)C1C=CC(C[O-])C=C1", "electron_affinity_ev": 2.475}
{"radical": "[CH2]C(=O)C1C=CCC=C1", "anion": "[CH2-]C(=O)C1C=CCC=C1", "electron_affinity_ev": 1.958}
{"radical": "CC(=O)[C]1C=CCC=C1", "anion": "CC(=O)[C-]1C=CCC=C1", "electron_affinity_ev": 1.581}
{"radical": "[CH2]C(=O)CC1C=CC(C(F)F)C=C1", "anion": "[CH2-]C(=O)CC1C=CC(C(F)F)C=C1", "electron_affinity_ev": 2.216}
{"radical": "CC(=O)[CH]C1C=CC(C(F)F)C=C1", "anion": "CC(=O)[CH-]C1C=CC(C(F)F)C=C1", "electron_affinity_ev": 2.200}